Effects of one substituent, computed (gas phase, 298.15 K, ±0.5 kcal/mol)

Bond dissociation enthalpy:

substituent	molecule	product	bond dissociation enthalpy (kcal/mol)
hydroxy	OCCCCCCO	OCC[CH]CCCO + [H]	95.3
phenyl	OCCCCCCc1ccccc1	OCC[CH]CCCc1ccccc1 + [H]	97.3
methylthio	CSCCCCCCO	CSCCC[CH]CCO + [H]	97.8
mercapto	OCCCCCCS	OCC[CH]CCCS + [H]	97.9
benzyl	OCCCCCCCc1ccccc1	OCC[CH]CCCCc1ccccc1 + [H]	98.2
aminomethyl	NCCCCCCCO	NCCCC[CH]CCO + [H]	98.2
isopropyl	CC(C)CCCCCCO	CC(C)CCC[CH]CCO + [H]	98.3
nitro	O=[N+]([O-])CCCCCCO	O=[N+]([O-])CCC[CH]CCO + [H]	98.8

substituent	molecule	product	bond dissociation enthalpy (kcal/mol)
trimethylsilyl	C[Si](C)(C)CC(O)c1ccc(N)cc1	C[Si](C)(C)C[CH]c1ccc(N)cc1 + [OH]	81.8
H	CC(O)c1ccc(N)cc1	C[CH]c1ccc(N)cc1 + [OH]	83.3
methyl	CCC(O)c1ccc(N)cc1	CC[CH]c1ccc(N)cc1 + [OH]	83.9
formyl	Nc1ccc(C(O)CC=O)cc1	Nc1ccc([CH]CC=O)cc1 + [OH]	84.3
allyl	C=CCCC(O)c1ccc(N)cc1	C=CCC[CH]c1ccc(N)cc1 + [OH]	84.5
2-thienyl	Nc1ccc(C(O)Cc2cccs2)cc1	Nc1ccc([CH]Cc2cccs2)cc1 + [OH]	84.7
trifluoromethoxy	Nc1ccc(C(O)COC(F)(F)F)cc1	Nc1ccc([CH]COC(F)(F)F)cc1 + [OH]	84.8

Deprotonation enthalpy:

substituent	molecule	product	deprotonation enthalpy (kcal/mol)
cyano	N#CCC(=O)NCC1CC1	N#C[CH-]C(=O)NCC1CC1	344.4
methoxycarbonyl	COC(=O)CC(=O)NCC1CC1	COC(=O)[CH-]C(=O)NCC1CC1	345.0
vinyl	C=CCC(=O)NCC1CC1	C=C[CH-]C(=O)NCC1CC1	359.8
phenyl	O=C(Cc1ccccc1)NCC1CC1	O=C([CH-]c1ccccc1)NCC1CC1	360.7
4-methoxyphenyl	COc1ccc(CC(=O)NCC2CC2)cc1	COc1ccc([CH-]C(=O)NCC2CC2)cc1	361.1
chloro	O=C(CCl)NCC1CC1	O=C([CH-]Cl)NCC1CC1	367.0
hydroxymethyl	O=C(CCO)NCC1CC1	O=C([CH-]CO)NCC1CC1	369.1
dimethylamino	CN(C)CC(=O)NCC1CC1	CN(C)[CH-]C(=O)NCC1CC1	375.3